# Electron affinities of radicals, computed (gas phase, 298.15 K, ±0.02 eV)

radical               anion                  electron affinity (eV)
[O]CC1NC1C(F)F        [O-]CC1NC1C(F)F        2.674
OCC1[N]C1C(F)F        OCC1[N-]C1C(F)F        2.123
COC(=O)[C](N)C(N)=O   COC(=O)[C-](N)C(N)=O   1.657
COC(=O)C([NH])C(N)=O  COC(=O)C([NH-])C(N)=O  1.851
COC(=O)C(N)C([NH])=O  COC(=O)C(N)C([NH-])=O  3.352